Computed reaction thermochemistry (isolated molecules, 298.15 K, ±0.7 kcal/mol)

{"reaction": "NCc1cnc(N)nc1 + nitric acid (O[N+](=O)[O-]) ⇌ NCc1cnc(N)nc1[N+](=O)[O-] + water (O)", "reaction_enthalpy_kcal_per_mol": -27.8, "delta_g_kcal_per_mol": -26.3}
{"reaction": "NCc1cnc(N)nc1 + chlorine (ClCl) ⇌ Nc1ncc(C(N)Cl)cn1 + hydrogen chloride (Cl)", "reaction_enthalpy_kcal_per_mol": -34.0, "delta_g_kcal_per_mol": -33.1}
{"reaction": "NCc1cnc(N)nc1 + methane (C) ⇌ methylamine (CN) + Cc1cnc(N)nc1", "reaction_enthalpy_kcal_per_mol": 4.1, "delta_g_kcal_per_mol": 1.8}
{"reaction": "NCc1cnc(N)nc1 + chlorine (ClCl) ⇌ NCc1cnc(N)nc1Cl + hydrogen chloride (Cl)", "reaction_enthalpy_kcal_per_mol": -32.3, "delta_g_kcal_per_mol": -31.4}
{"reaction": "Cc1coc(C(N)=O)n1 + water (O) ⇌ Cc1coc(C(=O)O)n1 + ammonia (N)", "reaction_enthalpy_kcal_per_mol": 4.8, "delta_g_kcal_per_mol": 5.4}
{"reaction": "Cc1coc(C(N)=O)n1 + methane (C) ⇌ Cc1coc(C)n1 + formamide (NC=O)", "reaction_enthalpy_kcal_per_mol": 4.8, "delta_g_kcal_per_mol": 2.3}
{"reaction": "Cc1coc(C(N)=O)n1 + chlorine (ClCl) ⇌ Cc1nc(C(N)=O)oc1Cl + hydrogen chloride (Cl)", "reaction_enthalpy_kcal_per_mol": -25.6, "delta_g_kcal_per_mol": -25.3}
{"reaction": "Cc1coc(C(N)=O)n1 + nitric acid (O[N+](=O)[O-]) ⇌ Cc1nc(C(N)=O)oc1[N+](=O)[O-] + water (O)", "reaction_enthalpy_kcal_per_mol": -22.0, "delta_g_kcal_per_mol": -20.9}
{"reaction": "NC(=O)N1CC1Cc1ccccc1 + chlorine (ClCl) ⇌ NC(=O)N1CC1(Cl)Cc1ccccc1 + hydrogen chloride (Cl)", "reaction_enthalpy_kcal_per_mol": -29.4, "delta_g_kcal_per_mol": -28.4}
{"reaction": "NC(=O)N1CC1Cc1ccccc1 + methane (C) ⇌ CC1CN1C(N)=O + toluene (Cc1ccccc1)", "reaction_enthalpy_kcal_per_mol": 4.7, "delta_g_kcal_per_mol": 1.4}
{"reaction": "NC(=O)N1CC1Cc1ccccc1 + chlorine (ClCl) ⇌ NC(=O)N1CC1Cc1cccc(Cl)c1 + hydrogen chloride (Cl)", "reaction_enthalpy_kcal_per_mol": -29.4, "delta_g_kcal_per_mol": -28.6}
{"reaction": "NC(=O)N1CC1Cc1ccccc1 + chlorine (ClCl) ⇌ NC(=O)N1CC1C(Cl)c1ccccc1 + hydrogen chloride (Cl)", "reaction_enthalpy_kcal_per_mol": -28.8, "delta_g_kcal_per_mol": -28.2}
{"reaction": "COc1cccc(C(=O)C[N+](=O)[O-])c1 + hydrogen ([H][H]) ⇌ COc1cccc(C(O)C[N+](=O)[O-])c1", "reaction_enthalpy_kcal_per_mol": -17.5, "delta_g_kcal_per_mol": -8.4}
{"reaction": "COc1cccc(C(=O)C[N+](=O)[O-])c1 + nitric acid (O[N+](=O)[O-]) ⇌ COc1ccc([N+](=O)[O-])c(C(=O)C[N+](=O)[O-])c1 + water (O)", "reaction_enthalpy_kcal_per_mol": -25.8, "delta_g_kcal_per_mol": -24.1}
{"reaction": "COc1cccc(C(=O)C[N+](=O)[O-])c1 + chlorine (ClCl) ⇌ O=C(C[N+](=O)[O-])c1cccc(OCCl)c1 + hydrogen chloride (Cl)", "reaction_enthalpy_kcal_per_mol": -29.1, "delta_g_kcal_per_mol": -28.4}
{"reaction": "COc1cccc(C(=O)C[N+](=O)[O-])c1 + methane (C) ⇌ COc1cccc(C(C)=O)c1 + nitromethane (C[N+](=O)[O-])", "reaction_enthalpy_kcal_per_mol": -1.1, "delta_g_kcal_per_mol": -4.1}
{"reaction": "CC(C)c1ccc(O)o1 + chlorine (ClCl) ⇌ CC(CCl)c1ccc(O)o1 + hydrogen chloride (Cl)", "reaction_enthalpy_kcal_per_mol": -29.0, "delta_g_kcal_per_mol": -28.3}
{"reaction": "CC(C)c1ccc(O)o1 + nitric acid (O[N+](=O)[O-]) ⇌ CC(C)c1oc(O)cc1[N+](=O)[O-] + water (O)", "reaction_enthalpy_kcal_per_mol": -28.5, "delta_g_kcal_per_mol": -27.0}
{"reaction": "CC(C)c1ccc(O)o1 + methane (C) ⇌ propane (CCC) + Cc1ccc(O)o1", "reaction_enthalpy_kcal_per_mol": 3.7, "delta_g_kcal_per_mol": 1.9}
{"reaction": "CC(C)c1ccc(O)o1 + chlorine (ClCl) ⇌ CC(C)(Cl)c1ccc(O)o1 + hydrogen chloride (Cl)", "reaction_enthalpy_kcal_per_mol": -30.7, "delta_g_kcal_per_mol": -29.7}
{"reaction": "CC(C)(C)c1ncccc1C=O + hydrogen ([H][H]) ⇌ CC(C)(C)c1ncccc1CO", "reaction_enthalpy_kcal_per_mol": -14.8, "delta_g_kcal_per_mol": -6.1}
{"reaction": "CC(C)(C)c1ncccc1C=O + chlorine (ClCl) ⇌ CC(C)(CCl)c1ncccc1C=O + hydrogen chloride (Cl)", "reaction_enthalpy_kcal_per_mol": -28.4, "delta_g_kcal_per_mol": -27.5}
{"reaction": "CC(C)(C)c1ncccc1C=O + hydrogen cyanide (C#N) ⇌ CC(C)(C)c1ncccc1C(O)C#N", "reaction_enthalpy_kcal_per_mol": -9.0, "delta_g_kcal_per_mol": 2.0}
{"reaction": "CC(C)(C)c1ncccc1C=O + water (O) ⇌ CC(C)(C)c1ncccc1C(O)O", "reaction_enthalpy_kcal_per_mol": -3.5, "delta_g_kcal_per_mol": 8.0}
{"reaction": "C#CCc1ccc(Cl)cc1 + chlorine (ClCl) ⇌ C#CCc1ccc(Cl)c(Cl)c1 + hydrogen chloride (Cl)", "reaction_enthalpy_kcal_per_mol": -27.2, "delta_g_kcal_per_mol": -26.5}
{"reaction": "C#CCc1ccc(Cl)cc1 + chlorine (ClCl) ⇌ C#CC(Cl)c1ccc(Cl)cc1 + hydrogen chloride (Cl)", "reaction_enthalpy_kcal_per_mol": -26.1, "delta_g_kcal_per_mol": -25.5}
{"reaction": "C#CCc1ccc(Cl)cc1 + methane (C) ⇌ acetylene (C#C) + CCc1ccc(Cl)cc1", "reaction_enthalpy_kcal_per_mol": 5.4, "delta_g_kcal_per_mol": 5.3}
{"reaction": "C#CCc1ccc(Cl)cc1 + hydrogen ([H][H]) ⇌ C=CCc1ccc(Cl)cc1", "reaction_enthalpy_kcal_per_mol": -41.6, "delta_g_kcal_per_mol": -32.6}
{"reaction": "OOC1CC(F)CO1 + chlorine (ClCl) ⇌ OOC1CC(F)(Cl)CO1 + hydrogen chloride (Cl)", "reaction_enthalpy_kcal_per_mol": -28.9, "delta_g_kcal_per_mol": -28.0}
{"reaction": "OOC1CC(F)CO1 + dimethyl sulfide (CSC) ⇌ OC1CC(F)CO1 + dimethyl sulfoxide (CS(C)=O)", "reaction_enthalpy_kcal_per_mol": -45.1, "delta_g_kcal_per_mol": -44.9}
{"reaction": "OOC1CC(F)CO1 ⇌ O=C1CC(F)CO1 + water (O)", "reaction_enthalpy_kcal_per_mol": -70.7, "delta_g_kcal_per_mol": -81.7}
{"reaction": "OOC1CC(F)CO1 + chlorine (ClCl) ⇌ OOC1(Cl)CC(F)CO1 + hydrogen chloride (Cl)", "reaction_enthalpy_kcal_per_mol": -28.5, "delta_g_kcal_per_mol": -27.8}